**Conformers, computed (gas phase, atoms numbered as in the SMILES, hydrogens last, machine-learned potential, ±0.004 eV)**

CCO[C@H](C)c1ccc(C#N)c(NC[C@@H]2C[C@H]3CCCO[C@@H]3C2)c1:

conformer	shape	relative energy (eV)
1	C1-C2-O3-C4 177°; C2-O3-C4-C5 -170°; O3-C4-C6-C7 40°; C9-C12-N13-C14 -164°; C12-N13-C14-C15 174°; C16 on C17 equatorial; C23 on C22 equatorial	0.000
2	C1-C2-O3-C4 -177°; C2-O3-C4-C5 -168°; O3-C4-C6-C7 -142°; C9-C12-N13-C14 167°; C12-N13-C14-C15 -90°; C16 on C17 equatorial; C23 on C22 equatorial	0.002
3	C1-C2-O3-C4 83°; C2-O3-C4-C5 -165°; O3-C4-C6-C7 -153°; C9-C12-N13-C14 164°; C12-N13-C14-C15 -66°; C16 on C17 equatorial; C23 on C22 equatorial	0.022
4	C1-C2-O3-C4 80°; C2-O3-C4-C5 -168°; O3-C4-C6-C7 -150°; C9-C12-N13-C14 -171°; C12-N13-C14-C15 174°; C16 on C17 equatorial; C23 on C22 equatorial	0.041
5	C1-C2-O3-C4 81°; C2-O3-C4-C5 -169°; O3-C4-C6-C7 37°; C9-C12-N13-C14 180°; C12-N13-C14-C15 179°; C16 on C17 equatorial; C23 on C22 equatorial	0.056

CCO[C@H](C)c1ncnnc1CN:

conformer	shape	relative energy (eV)
1	C1-C2-O3-C4 179°; C2-O3-C4-C5 -168°; O3-C4-C6-N7 -144°; N10-C11-C12-N13 -22°; C11-C12-N13-H26 47°	0.000
2	C1-C2-O3-C4 180°; C2-O3-C4-C5 -160°; O3-C4-C6-N7 -158°; N10-C11-C12-N13 -118°; C11-C12-N13-H26 -68°; hydrogen bond N13-H···O3 2.25 Å	0.005
3	C1-C2-O3-C4 -173°; C2-O3-C4-C5 -74°; O3-C4-C6-N7 -140°; N10-C11-C12-N13 90°; C11-C12-N13-H26 -58°; hydrogen bond N13-H···O3 2.28 Å	0.006
4	C1-C2-O3-C4 177°; C2-O3-C4-C5 -172°; O3-C4-C6-N7 40°; N10-C11-C12-N13 -105°; C11-C12-N13-H26 65°	0.044
5	C1-C2-O3-C4 -178°; C2-O3-C4-C5 -82°; O3-C4-C6-N7 124°; N10-C11-C12-N13 21°; C11-C12-N13-H26 62°	0.045

CCO[C@H](C)c1nnns1:

conformer	shape	relative energy (eV)
1	C1-C2-O3-C4 -178°; C2-O3-C4-C5 -163°; O3-C4-C6-N7 -152°	0.000
2	C1-C2-O3-C4 -178°; C2-O3-C4-C5 -80°; O3-C4-C6-N7 173°	0.024
3	C1-C2-O3-C4 -169°; C2-O3-C4-C5 -70°; O3-C4-C6-N7 178°	0.024
4	C1-C2-O3-C4 81°; C2-O3-C4-C5 -161°; O3-C4-C6-N7 -156°	0.046
5	C1-C2-O3-C4 -71°; C2-O3-C4-C5 -144°; O3-C4-C6-N7 -152°	0.067

CCO[C@](C=O)(CN)S[C@H]1C[C@H](Oc2ccccc2O)N1CCO:

conformer	shape	relative energy (eV)
1	C1-C2-O3-C4 -165°; C2-O3-C4-C5 67°; O3-C4-C5-O6 12°; O3-C4-C7-N8 -52°; C4-C7-N8-H33 51°	0.000
2	C1-C2-O3-C4 -157°; C2-O3-C4-C5 -56°; O3-C4-C5-O6 -151°; O3-C4-C7-N8 -68°; C4-C7-N8-H33 66°; hydrogen bond N8-H···N21 2.29 Å; hydrogen bond O24-H···N8 2.05 Å	0.121
3	C1-C2-O3-C4 -149°; C2-O3-C4-C5 -52°; O3-C4-C5-O6 -14°; O3-C4-C7-N8 -56°; C4-C7-N8-H33 66°	0.151